**Tautomeric equilibria, calculated (isolated molecules, 298.15 K, ±0.5 kcal/mol)**

tautomer A	tautomer B	ΔH (A to B) (kcal/mol)	ΔG (A to B) (kcal/mol)	B at equilibrium (%)
CP(CN)c1cnc[nH]1	CP(CN)c1c[nH]cn1	2.1	1.7	6
C=C(O)CS(=O)(=O)NCC1CC1	CC(=O)CS(=O)(=O)NCC1CC1	-10.5	-11.1	>99
CC(O)=CS(=O)(=O)NCC1CC1	CC(=O)CS(=O)(=O)NCC1CC1	-4.6	-5.0	>99
CC(C)(C)CNC(O)=CS(C)(=O)=O	CC(C)(C)CNC(=O)CS(C)(=O)=O	-15.0	-15.3	>99
CC(C)(C)CN=C(O)CS(C)(=O)=O	CC(C)(C)CNC(=O)CS(C)(=O)=O	-13.7	-13.8	>99